## Conformers (computed, gas phase, atoms numbered as in the SMILES, hydrogens last, machine-learned potential, ±0.1 kcal/mol)

### CP(C)[C@H]1C[C@H](OC(F)(F)F)[C@H]1S(N)(=O)=O

{"conformer": "1", "shape": "C1-P2-C4-C5 169°; C5-C6-O7-C8 171°; C6-O7-C8-F9 -61°; C6-C12-S13-N14 49°; C12-S13-N14-H28 -139°", "delta_e_kcal_per_mol": 0.00}
{"conformer": "2", "shape": "C1-P2-C4-C5 72°; C5-C6-O7-C8 84°; C6-O7-C8-F9 62°; C6-C12-S13-N14 161°; C12-S13-N14-H28 -93°", "delta_e_kcal_per_mol": 0.08}
{"conformer": "3", "shape": "C1-P2-C4-C5 79°; C5-C6-O7-C8 88°; C6-O7-C8-F9 -57°; C6-C12-S13-N14 -67°; C12-S13-N14-H28 -115°", "delta_e_kcal_per_mol": 0.52}
{"conformer": "4", "shape": "C1-P2-C4-C5 58°; C5-C6-O7-C8 90°; C6-O7-C8-F9 63°; C6-C12-S13-N14 37°; C12-S13-N14-H28 92°", "delta_e_kcal_per_mol": 0.83}
{"conformer": "5", "shape": "C1-P2-C4-C5 -31°; C5-C6-O7-C8 130°; C6-O7-C8-F9 -60°; C6-C12-S13-N14 -73°; C12-S13-N14-H28 108°", "delta_e_kcal_per_mol": 1.58}

### CP(C)[C@H]1C[C@@H](OC(F)(F)F)[C@H]1S(N)(=O)=O

{"conformer": "1", "shape": "C1-P2-C4-C5 169°; C5-C6-O7-C8 -99°; C6-O7-C8-F9 55°; C6-C12-S13-N14 48°; C12-S13-N14-H28 -67°", "delta_e_kcal_per_mol": 0.00}
{"conformer": "2", "shape": "C1-P2-C4-C5 170°; C5-C6-O7-C8 -151°; C6-O7-C8-F9 -172°; C6-C12-S13-N14 49°; C12-S13-N14-H28 105°", "delta_e_kcal_per_mol": 0.12}
{"conformer": "3", "shape": "C1-P2-C4-C5 68°; C5-C6-O7-C8 -88°; C6-O7-C8-F9 176°; C6-C12-S13-N14 49°; C12-S13-N14-H28 106°", "delta_e_kcal_per_mol": 0.78}
{"conformer": "4", "shape": "C1-P2-C4-C5 74°; C5-C6-O7-C8 -85°; C6-O7-C8-F9 178°; C6-C12-S13-N14 -73°; C12-S13-N14-H28 98°", "delta_e_kcal_per_mol": 1.56}
{"conformer": "5", "shape": "C1-P2-C4-C5 63°; C5-C6-O7-C8 -154°; C6-O7-C8-F9 68°; C6-C12-S13-N14 166°; C12-S13-N14-H28 -108°", "delta_e_kcal_per_mol": 1.96}

### CP(C)[C@H]1C[C@@H](OC(F)(F)F)[C@@H]1S(N)(=O)=O

{"conformer": "1", "shape": "C1-P2-C4-C5 169°; C5-C6-O7-C8 -128°; C6-O7-C8-F9 -59°; C6-C12-S13-N14 72°; C12-S13-N14-H28 -107°", "delta_e_kcal_per_mol": 0.00}
{"conformer": "2", "shape": "C1-P2-C4-C5 -79°; C5-C6-O7-C8 -95°; C6-O7-C8-F9 55°; C6-C12-S13-N14 63°; C12-S13-N14-H28 115°", "delta_e_kcal_per_mol": 0.61}
{"conformer": "3", "shape": "C1-P2-C4-C5 67°; C5-C6-O7-C8 -88°; C6-O7-C8-F9 57°; C6-C12-S13-N14 -53°; C12-S13-N14-H28 118°", "delta_e_kcal_per_mol": 1.38}
{"conformer": "4", "shape": "C1-P2-C4-C5 -166°; C5-C6-O7-C8 -179°; C6-O7-C8-F9 -69°; C6-C12-S13-N14 69°; C12-S13-N14-H28 107°", "delta_e_kcal_per_mol": 1.81}
{"conformer": "5", "shape": "C1-P2-C4-C5 -41°; C5-C6-O7-C8 -84°; C6-O7-C8-F9 178°; C6-C12-S13-N14 -171°; C12-S13-N14-H28 59°", "delta_e_kcal_per_mol": 1.93}

### CC(C)(CC(F)(F)F)c1[nH]ncc1S

{"conformer": "1", "shape": "C1-C2-C4-C5 174°; C2-C4-C5-F6 49°; C1-C2-C9-N10 -117°; C12-C13-S14-H25 -83°", "delta_e_kcal_per_mol": 0.00}
{"conformer": "2", "shape": "C1-C2-C4-C5 -173°; C2-C4-C5-F6 -169°; C1-C2-C9-N10 119°; C12-C13-S14-H25 -92°", "delta_e_kcal_per_mol": 0.18}
{"conformer": "3", "shape": "C1-C2-C4-C5 66°; C2-C4-C5-F6 -176°; C1-C2-C9-N10 -121°; C12-C13-S14-H25 -80°", "delta_e_kcal_per_mol": 1.15}